**Calculated enthalpies of isomers (gas phase, 298.15 K, ±0.2 kcal/mol)**

C10H17NO:

isomer	enthalpy above the lowest of these (kcal/mol)
CC(C)/C=N/C(=O)CC1CCC1	0.0
CC(C)/C=N\C(=O)CC1CCC1	1.3

C10H18O2S:

isomer	enthalpy above the lowest of these (kcal/mol)
CS(=O)(=O)[C@@]12CCCCC[C@@H]1CC2	0.0
CS(=O)(=O)[C@@]12CCCCC[C@H]1CC2	4.9